## Calculated conformers (gas phase, atoms numbered as in the SMILES, hydrogens last, from a machine-learned potential, ±0.004 eV)

### NC[C@@H]1O[C@@H]1c1ccc(F)cc1

conformer: shape | ΔE (eV)
- 1: H13-N1-C2-C3 -73°; N1-C2-C3-O4 159°; O4-C5-C6-C7 3° | 0.000
- 2: H13-N1-C2-C3 -178°; N1-C2-C3-O4 -75°; O4-C5-C6-C7 2° | 0.010
- 3: H13-N1-C2-C3 -61°; N1-C2-C3-O4 -69°; O4-C5-C6-C7 -180° | 0.012
- 4: H13-N1-C2-C3 -60°; N1-C2-C3-O4 161°; O4-C5-C6-C7 -179° | 0.020
- 5: H13-N1-C2-C3 -49°; N1-C2-C3-O4 34°; O4-C5-C6-C7 29° | 0.083

### NC[C@@H]1O[C@@H]1c1ccc([N+](=O)[O-])cc1

- 1: H15-N1-C2-C3 -75°; N1-C2-C3-O4 159°; O4-C5-C6-C7 -177°; C8-C9-N10-O11 -179° | 0.000
- 2: H15-N1-C2-C3 -175°; N1-C2-C3-O4 -77°; O4-C5-C6-C7 4°; C8-C9-N10-O11 -1° | 0.007
- 3: H15-N1-C2-C3 56°; N1-C2-C3-O4 -71°; O4-C5-C6-C7 2°; C8-C9-N10-O11 -179° | 0.013
- 4: H15-N1-C2-C3 -167°; N1-C2-C3-O4 165°; O4-C5-C6-C7 -174°; C8-C9-N10-O11 1° | 0.045

### Nc1ccc([C@@H]2O[C@@H]2B(O)O)cc1

- 1: H14-N1-C2-C3 -156°; C4-C5-C6-O7 159°; O7-C8-B9-O10 177°; C8-B9-O10-H20 179°; C8-B9-O11-H21 0° | 0.000
- 2: H14-N1-C2-C3 157°; C4-C5-C6-O7 145°; O7-C8-B9-O10 175°; C8-B9-O10-H20 179°; C8-B9-O11-H21 -1° | 0.003
- 3: H14-N1-C2-C3 -157°; C4-C5-C6-O7 157°; O7-C8-B9-O10 175°; C8-B9-O10-H20 0°; C8-B9-O11-H21 0° | 0.111

### Nc1ccc([C@@H]2O[C@@H]2c2ccncc2)cc1

- 1: H17-N1-C2-C3 -157°; C4-C5-C6-O7 170°; O7-C8-C9-C10 -177° | 0.000
- 2: H17-N1-C2-C3 -25°; C4-C5-C6-O7 -8°; O7-C8-C9-C10 5° | 0.006
- 3: H17-N1-C2-C3 157°; C4-C5-C6-O7 151°; O7-C8-C9-C10 -12° | 0.008
- 4: H17-N1-C2-C3 -156°; C4-C5-C6-O7 7°; O7-C8-C9-C10 19° | 0.009

### O=C(O)[C@@H]1O[C@H]1C(=O)O

- 1: O1-C2-O3-H10 1°; O1-C2-C4-O5 29°; O5-C6-C7-O8 28°; C6-C7-O9-H13 -178° | 0.000
- 2: O1-C2-O3-H10 0°; O1-C2-C4-O5 -155°; O5-C6-C7-O8 28°; C6-C7-O9-H13 -178° | 0.002
- 3: O1-C2-O3-H10 1°; O1-C2-C4-O5 30°; O5-C6-C7-O8 -176°; C6-C7-O9-H13 -6°; hydrogen bond O9-H···O5 2.05 Å | 0.024
- 4: O1-C2-O3-H10 0°; O1-C2-C4-O5 -151°; O5-C6-C7-O8 -175°; C6-C7-O9-H13 -6°; hydrogen bond O9-H···O5 2.05 Å | 0.032
- 5: O1-C2-O3-H10 174°; O1-C2-C4-O5 -174°; O5-C6-C7-O8 -174°; C6-C7-O9-H13 -7°; hydrogen bond O3-H···O5 2.07 Å; hydrogen bond O9-H···O5 2.07 Å | 0.103

### O=C(O)[C@@H]1O[C@@H]1C(F)F

- 1: O1-C2-O3-H10 1°; O1-C2-C4-O5 21°; O5-C6-C7-F8 -153° | 0.000
- 2: O1-C2-O3-H10 0°; O1-C2-C4-O5 -160°; O5-C6-C7-F8 91° | 0.044
- 3: O1-C2-O3-H10 176°; O1-C2-C4-O5 180°; O5-C6-C7-F8 76°; hydrogen bond O3-H···O5 2.05 Å | 0.083
- 4: O1-C2-O3-H10 -3°; O1-C2-C4-O5 168°; O5-C6-C7-F8 -57° | 0.157
- 5: O1-C2-O3-H10 -177°; O1-C2-C4-O5 175°; O5-C6-C7-F8 -170°; hydrogen bond O3-H···O5 2.13 Å | 0.161